**Calculated conformers (isolated molecules, atoms numbered as in the SMILES, hydrogens last, ±0.4 kJ/mol)**

**C#CC[C@@H](CO)OC**

conformer: shape | relative energy (kJ/mol)
- 1: C2-C3-C4-C5 68°; C3-C4-C5-O6 -179°; C4-C5-O6-H15 -53°; C3-C4-O7-C8 83° | 0.00
- 2: C2-C3-C4-C5 66°; C3-C4-C5-O6 64°; C4-C5-O6-H15 45°; C3-C4-O7-C8 159°; hydrogen bond O6-H···O7 2.28 Å | 1.83
- 3: C2-C3-C4-C5 -63°; C3-C4-C5-O6 -178°; C4-C5-O6-H15 -52°; C3-C4-O7-C8 69° | 2.99
- 4: C2-C3-C4-C5 174°; C3-C4-C5-O6 61°; C4-C5-O6-H15 49°; C3-C4-O7-C8 149° | 5.01
- 5: C2-C3-C4-C5 -50°; C3-C4-C5-O6 -49°; C4-C5-O6-H15 84°; C3-C4-O7-C8 72° | 9.06

**N[C@@]1(C#Cc2nc[nH]n2)CO[C@@H](/C=N/O)[C@H]1/C=N/OCCl**

- 1: H22-N1-C2-C3 -54°; O11-C12-C13-N14 -127°; C13-N14-O15-H30 -179°; C12-C16-C17-N18 -123°; C17-N18-O19-C20 169° | 0.00
- 2: H22-N1-C2-C3 -49°; O11-C12-C13-N14 24°; C13-N14-O15-H30 178°; C12-C16-C17-N18 -112°; C17-N18-O19-C20 -172° | 3.03
- 3: H22-N1-C2-C3 -169°; O11-C12-C13-N14 24°; C13-N14-O15-H30 179°; C12-C16-C17-N18 -42°; C17-N18-O19-C20 -167°; hydrogen bond N1-H···N14 2.23 Å | 5.17
- 4: H22-N1-C2-C3 178°; O11-C12-C13-N14 33°; C13-N14-O15-H30 177°; C12-C16-C17-N18 -11°; C17-N18-O19-C20 175°; hydrogen bond N1-H···N14 2.21 Å | 8.13
- 5: H22-N1-C2-C3 64°; O11-C12-C13-N14 10°; C13-N14-O15-H30 178°; C12-C16-C17-N18 -124°; C17-N18-O19-C20 171° | 9.69

**N[C@@]1(C#Cc2nc[nH]n2)CO[C@@H](/C=N\O)[C@@H]1/C=N\OCCl**

- 1: H22-N1-C2-C3 59°; O11-C12-C13-N14 -168°; C13-N14-O15-H30 179°; C12-C16-C17-N18 156°; C17-N18-O19-C20 178° | 0.00
- 2: H22-N1-C2-C3 64°; O11-C12-C13-N14 -176°; C13-N14-O15-H30 -178°; C12-C16-C17-N18 162°; C17-N18-O19-C20 175° | 2.85
- 3: H22-N1-C2-C3 -59°; O11-C12-C13-N14 -167°; C13-N14-O15-H30 178°; C12-C16-C17-N18 148°; C17-N18-O19-C20 175° | 3.62
- 4: H22-N1-C2-C3 -57°; O11-C12-C13-N14 -176°; C13-N14-O15-H30 -173°; C12-C16-C17-N18 126°; C17-N18-O19-C20 -166° | 5.15